# Calculated bond dissociation enthalpy by substituent (isolated molecules, 298.15 K, ±0.03 eV)

substituent: molecule | product | bond dissociation enthalpy (eV)
4-methylphenyl: Cc1ccc(C(=O)CCC(=O)CC(=O)O)cc1 | Cc1ccc(C(=O)C[CH]C(=O)CC(=O)O)cc1 + [H] | 4.069
formyl: O=CC(=O)CCC(=O)CC(=O)O | O=CC(=O)C[CH]C(=O)CC(=O)O + [H] | 4.065
trifluoromethoxy: O=C(O)CC(=O)CCC(=O)OC(F)(F)F | O=C(O)CC(=O)[CH]CC(=O)OC(F)(F)F + [H] | 4.087
ethyl: CCC(=O)CCC(=O)CC(=O)O | CCC(=O)C[CH]C(=O)CC(=O)O + [H] | 4.097
acetoxy: CC(=O)OC(=O)CCC(=O)CC(=O)O | CC(=O)OC(=O)C[CH]C(=O)CC(=O)O + [H] | 4.070